Bond dissociation enthalpy by substituent (computed, gas phase, 298.15 K, ±0.018 eV):

substituent: molecule, product, bond dissociation enthalpy (eV)
- H: CC(Br)C#N, C[C](Br)C#N + [H], 3.881
- cyclopropyl: N#CC(Br)CC1CC1, N#C[C](Br)CC1CC1 + [H], 3.906
- 4-fluorophenyl: N#CC(Br)Cc1ccc(F)cc1, N#C[C](Br)Cc1ccc(F)cc1 + [H], 3.915
- 4-methoxyphenyl: COc1ccc(CC(Br)C#N)cc1, COc1ccc(C[C](Br)C#N)cc1 + [H], 3.921
- nitro: N#CC(Br)C[N+](=O)[O-], N#C[C](Br)C[N+](=O)[O-] + [H], 3.928
- mercapto: N#CC(Br)CS, N#C[C](Br)CS + [H], 3.931
- acetyl: CC(=O)CC(Br)C#N, CC(=O)C[C](Br)C#N + [H], 3.937
- fluoro: N#CC(Br)CF, N#C[C](Br)CF + [H], 3.949
- hydroxy: N#CC(Br)CO, N#C[C](Br)CO + [H], 3.996